Calculated conformers (gas phase, atoms numbered as in the SMILES, hydrogens last, machine-learned potential, ±0.4 kJ/mol):

O=C(Oc1ccccc1)[C@@H]1CC[C@@H]2CCCC[C@@H]2CC1

| conformer | shape | energy above the lowest (kJ/mol) |
| --- | --- | --- |
| 1 | O1-C2-O3-C4 3°; C2-O3-C4-C5 -119°; O1-C2-C10-C11 25°; C12 on C13 axial; C19 on C18 equatorial | 0.0 |
| 2 | O1-C2-O3-C4 0°; C2-O3-C4-C5 124°; O1-C2-C10-C11 -111°; C12 on C13 axial; C19 on C18 equatorial | 0.8 |
| 3 | O1-C2-O3-C4 1°; C2-O3-C4-C5 -127°; O1-C2-C10-C11 -121°; C12 on C13 axial; C19 on C18 equatorial | 0.9 |
| 4 | O1-C2-O3-C4 0°; C2-O3-C4-C5 -72°; O1-C2-C10-C11 -118°; C12 on C13 axial; C19 on C18 equatorial | 0.9 |
| 5 | O1-C2-O3-C4 0°; C2-O3-C4-C5 115°; O1-C2-C10-C11 -22° | 6.4 |

C[C@H](c1ccon1)c1nnnn1C(=O)Nc1ncnc([N+](=O)[O-])n1

| conformer | shape | energy above the lowest (kJ/mol) |
| --- | --- | --- |
| 1 | C1-C2-C3-C4 66°; C1-C2-C8-N9 9°; N11-N12-C13-O14 -171°; N12-C13-N15-C16 -180°; C13-N15-C16-N17 176° | 0.0 |
| 2 | C1-C2-C3-C4 34°; C1-C2-C8-N9 -106°; N11-N12-C13-O14 167°; N12-C13-N15-C16 -178°; C13-N15-C16-N17 -179° | 4.8 |
| 3 | C1-C2-C3-C4 -64°; C1-C2-C8-N9 94°; N11-N12-C13-O14 -176°; N12-C13-N15-C16 -178°; C13-N15-C16-N17 0° | 6.4 |
| 4 | C1-C2-C3-C4 -67°; C1-C2-C8-N9 46°; N11-N12-C13-O14 -176°; N12-C13-N15-C16 -178°; C13-N15-C16-N17 -178° | 7.9 |

Cc1ccc([C@H]2CC[C@@H](C(F)(F)F)C2=O)cc1

| conformer | shape | energy above the lowest (kJ/mol) |
| --- | --- | --- |
| 1 | C4-C5-C6-C7 111°; C8-C9-C10-F11 60° | 0.0 |
| 2 | C4-C5-C6-C7 -3°; C8-C9-C10-F11 64° | 1.6 |

CC(=O)/C=C\C(=O)CC(C)(C)C

| conformer | shape | energy above the lowest (kJ/mol) |
| --- | --- | --- |
| 1 | C1-C2-C4-C5 -178°; C4-C5-C6-O7 -103°; C5-C6-C8-C9 -175°; C6-C8-C9-C10 176° | 0.0 |
| 2 | C1-C2-C4-C5 -177°; C4-C5-C6-O7 -111°; C5-C6-C8-C9 98°; C6-C8-C9-C10 -173° | 1.1 |
| 3 | C1-C2-C4-C5 103°; C4-C5-C6-O7 -25°; C5-C6-C8-C9 -91°; C6-C8-C9-C10 60° | 1.8 |
| 4 | C1-C2-C4-C5 -82°; C4-C5-C6-O7 -1°; C5-C6-C8-C9 -91°; C6-C8-C9-C10 179° | 2.1 |
| 5 | C1-C2-C4-C5 -78°; C4-C5-C6-O7 -5°; C5-C6-C8-C9 -91°; C6-C8-C9-C10 -60° | 2.1 |

S[C@H]1C=C1c1ccccc1

| conformer | shape | energy above the lowest (kJ/mol) |
| --- | --- | --- |
| 1 | H11-S1-C2-C3 86°; C3-C4-C5-C6 176° | 0.0 |
| 2 | H11-S1-C2-C3 -36°; C3-C4-C5-C6 173° | 0.9 |

CC(=O)OCNS(=O)(=O)CO

| conformer | shape | energy above the lowest (kJ/mol) |
| --- | --- | --- |
| 1 | C1-C2-O4-C5 -175°; C2-O4-C5-N6 67°; O4-C5-N6-S7 75°; C5-N6-S7-O8 -178°; N6-S7-C10-O11 -56° | 0.0 |
| 2 | C1-C2-O4-C5 -180°; C2-O4-C5-N6 -67°; O4-C5-N6-S7 -81°; C5-N6-S7-O8 8°; N6-S7-C10-O11 67° | 10.4 |
| 3 | C1-C2-O4-C5 -180°; C2-O4-C5-N6 -67°; O4-C5-N6-S7 -78°; C5-N6-S7-O8 -7°; N6-S7-C10-O11 -66° | 11.9 |
| 4 | C1-C2-O4-C5 170°; C2-O4-C5-N6 -103°; O4-C5-N6-S7 62°; C5-N6-S7-O8 -167°; N6-S7-C10-O11 -57°; hydrogen bond O11-H···O3 2.18 Å | 16.7 |
| 5 | C1-C2-O4-C5 179°; C2-O4-C5-N6 -67°; O4-C5-N6-S7 -74°; C5-N6-S7-O8 119°; N6-S7-C10-O11 -167°; hydrogen bond N6-H···O3 2.29 Å | 17.9 |